Reaction enthalpies from bond strengths (calculated, isolated molecules, 298.15 K, bond dissociation enthalpies in kJ/mol, ±2 kJ/mol)

CCC1COC(Br)C1 + OO -> O + CC(O)C1COC(Br)C1
Broken: H-C in CCC1COC(Br)C1 414.9, O-O in OO 209.5
Formed: H-O in O 496.4, C-O in CC(O)C1COC(Br)C1 402.4
ΔH = 624.4 - 898.8 = -274.4 kJ/mol

CCC1COC(C#N)C1 + C -> CC#N + CCC1CCOC1
Broken: C-C in CCC1COC(C#N)C1 471.5, C-H in C 438.0
Formed: C-C in CC#N 511.7, C-H in CCC1CCOC1 390.0
ΔH = 909.5 - 901.7 = 7.8 kJ/mol

CCC1COC(CC)C1 + C -> CCCC1CC(CC)CO1 + [H][H]
Broken: C-H in CCC1COC(CC)C1 424.8, C-H in C 438.0
Formed: C-C in CCCC1CC(CC)CO1 374.5, H-H in [H][H] 435.4
ΔH = 862.8 - 809.9 = 52.9 kJ/mol

CCC1COC(OC)C1 + C -> CCC1COC(C)C1 + CO
Broken: C-O in CCC1COC(OC)C1 375.5, C-H in C 438.0
Formed: C-C in CCC1COC(C)C1 359.3, O-H in CO 438.1
ΔH = 813.5 - 797.4 = 16.1 kJ/mol

CN(C)C1CCOC1 + BrBr -> Br + CN(C)C1COC(Br)C1
Broken: H-C in CN(C)C1CCOC1 390.0, Br-Br in BrBr 192.5
Formed: H-Br in Br 364.7, C-Br in CN(C)C1COC(Br)C1 290.4
ΔH = 582.5 - 655.1 = -72.6 kJ/mol